**Electron affinities of radicals (calculated, isolated molecules, 298.15 K, from a machine-learned potential, ±2 kJ/mol)**

radical: anion | electron affinity (kJ/mol)
- CC(=O)[CH]OC(=O)NCCN: CC(=O)[CH-]OC(=O)NCCN | 198.1
- [CH2]C(=O)COC(=O)NCCN: [CH2-]C(=O)COC(=O)NCCN | 201.0
- CC(=O)COC(=O)[N]CCN: CC(=O)COC(=O)[N-]CCN | 310.0